**Reaction energies (computed, gas phase, 298.15 K, from a machine-learned potential, ±3 kJ/mol)**

reaction	type	heat of reaction (kJ/mol)
CCCOC(=O)C(N)C(=O)O + chlorine, ClCl → NC(C(=O)O)C(=O)OCCCCl + hydrogen chloride, Cl	chlorination of a saturated carbon	-111
CCCOC(=O)C(N)C(=O)O + methane, C → ethane, CC + CCOC(=O)C(N)C(=O)O	exchange of groups with methane	14
CCCOC(=O)C(N)C(=O)O + methanol, CO → CCCOC(=O)C(N)C(=O)OC + water, O	esterification with methanol	-16
CCCOC(=O)C(N)C(=O)O + chlorine, ClCl → CCCOC(=O)C(N)(Cl)C(=O)O + hydrogen chloride, Cl	chlorination of a saturated carbon	-104
CCCOC(=O)C(N)C(=O)O + methylamine, CN → CCCOC(=O)C(N)C(=O)NC + water, O	condensation of the acid with methylamine	-37
CCCOC(=O)C(N)C(=O)O → CCCOC(=O)CN + carbon dioxide, O=C=O	loss of carbon dioxide	-28
CCCOC(=O)C(N)C(=O)O + water, O → 1-propanol, CCCO + NC(C(=O)O)C(=O)O	hydrolysis of the C(=O)-O bond	15
CCCOC(=O)C(N)C(C)(C)C + methane, C → propane, CCC + COC(=O)C(N)C(C)(C)C	exchange of groups with methane	25
CCCOC(=O)C(N)C(C)(C)C + chlorine, ClCl → CCC(Cl)OC(=O)C(N)C(C)(C)C + hydrogen chloride, Cl	chlorination of a saturated carbon	-129
CCCOC(=O)C(N)C(C)(C)C + water, O → CC(C)(C)C(N)C(=O)O + 1-propanol, CCCO	hydrolysis of the C(=O)-O bond	24
CCCOC(=O)C(N)C(C)(C)C + chlorine, ClCl → CCCOC(=O)C(N)(Cl)C(C)(C)C + hydrogen chloride, Cl	chlorination of a saturated carbon	-128
CCCOC(=O)C(N)C(C)(C)C + methane, C → isobutane, CC(C)C + CCCOC(=O)C(C)N	exchange of groups with methane	18